## Calculated enthalpies of homolysis (isolated molecules, 298.15 K, ±0.02 eV)

### O=CCC=Cc1cccc(C=O)c1

bond: radicals formed | enthalpy of homolysis (eV)
C-C: [CH]=O + [CH2]C=Cc1cccc(C=O)c1 | 2.781
C-H: O=C[CH]C=Cc1cccc(C=O)c1 + [H] | 3.285
C-H: O=[C]CC=Cc1cccc(C=O)c1 + [H] | 3.867
C-H: O=[C]c1cccc(C=CCC=O)c1 + [H] | 3.947
C-C: [CH2]C=O + [CH]=Cc1cccc(C=O)c1 | 4.061
C-C: O=CCC=Cc1c[c]ccc1 + [CH]=O | 4.300
C-H: O=CCC=[C]c1cccc(C=O)c1 + [H] | 4.527
C-H: O=CC[C]=Cc1cccc(C=O)c1 + [H] | 4.735
C-H: O=CCC=Cc1[c]ccc(C=O)c1 + [H] | 4.874
C-H: O=CCC=Cc1c[c]cc(C=O)c1 + [H] | 4.900
C-H: O=CCC=Cc1[c]c(C=O)ccc1 + [H] | 4.907
C-H: O=CCC=Cc1cc[c]c(C=O)c1 + [H] | 4.932
C-C: [CH]=CCC=O + O=Cc1c[c]ccc1 | 5.075

### O=CCC=Cc1cccc(Cl)c1

C-C: [CH]=O + [CH2]C=Cc1cccc(Cl)c1 | 2.770
C-H: O=C[CH]C=Cc1cccc(Cl)c1 + [H] | 3.298
C-H: O=[C]CC=Cc1cccc(Cl)c1 + [H] | 3.864
C-C: [CH2]C=O + [CH]=Cc1cccc(Cl)c1 | 4.062
C-Cl: O=CCC=Cc1c[c]ccc1 + [Cl] | 4.201
C-H: O=CCC=[C]c1cccc(Cl)c1 + [H] | 4.525
C-H: O=CC[C]=Cc1cccc(Cl)c1 + [H] | 4.720
C-H: O=CCC=Cc1c[c]cc(Cl)c1 + [H] | 4.893
C-H: O=CCC=Cc1[c]ccc(Cl)c1 + [H] | 4.900
C-H: O=CCC=Cc1[c]c(Cl)ccc1 + [H] | 4.947
C-H: O=CCC=Cc1cc[c]c(Cl)c1 + [H] | 4.979
C-C: [CH]=CCC=O + Clc1c[c]ccc1 | 5.065

### O=CCC=Cc1cccc(O)c1

C-C: [CH]=O + [CH2]C=Cc1cccc(O)c1 | 2.779
C-H: O=C[CH]C=Cc1cccc(O)c1 + [H] | 3.280
O-H: [O]c1cccc(C=CCC=O)c1 + [H] | 3.801
C-H: O=[C]CC=Cc1cccc(O)c1 + [H] | 3.865
C-C: [CH2]C=O + [CH]=Cc1cccc(O)c1 | 4.059
C-H: O=CCC=[C]c1cccc(O)c1 + [H] | 4.534
C-H: O=CC[C]=Cc1cccc(O)c1 + [H] | 4.733
C-O: O=CCC=Cc1c[c]ccc1 + [OH] | 4.840
C-H: O=CCC=Cc1[c]c(O)ccc1 + [H] | 4.864
C-H: O=CCC=Cc1c[c]cc(O)c1 + [H] | 4.891
C-H: O=CCC=Cc1[c]ccc(O)c1 + [H] | 4.940
C-H: O=CCC=Cc1cc[c]c(O)c1 + [H] | 4.943
C-C: [CH]=CCC=O + Oc1c[c]ccc1 | 5.067

### O=CCC=Cc1cccc([N+](=O)[O-])c1

C-C: [CH]=O + [CH2]C=Cc1cccc([N+](=O)[O-])c1 | 2.781
C-N: O=CCC=Cc1c[c]ccc1 + O=[N+][O-] | 3.191
C-H: O=C[CH]C=Cc1cccc([N+](=O)[O-])c1 + [H] | 3.322
C-H: O=[C]CC=Cc1cccc([N+](=O)[O-])c1 + [H] | 3.875
C-C: [CH2]C=O + [CH]=Cc1cccc([N+](=O)[O-])c1 | 4.065
C-H: O=CCC=[C]c1cccc([N+](=O)[O-])c1 + [H] | 4.549
C-H: O=CC[C]=Cc1cccc([N+](=O)[O-])c1 + [H] | 4.731
C-H: O=CCC=Cc1[c]ccc([N+](=O)[O-])c1 + [H] | 4.895
C-H: O=CCC=Cc1c[c]cc([N+](=O)[O-])c1 + [H] | 4.919
C-H: O=CCC=Cc1[c]c([N+](=O)[O-])ccc1 + [H] | 4.999
C-H: O=CCC=Cc1cc[c]c([N+](=O)[O-])c1 + [H] | 5.026
C-C: [CH]=CCC=O + O=[N+]([O-])c1c[c]ccc1 | 5.097

### O=Cc1cccc(C=CCBr)c1

C-Br: [CH2]C=Cc1cccc(C=O)c1 + [Br] | 2.252
C-H: O=Cc1cccc(C=C[CH]Br)c1 + [H] | 3.541
C-H: O=[C]c1cccc(C=CCBr)c1 + [H] | 3.949
C-C: [CH]=O + BrCC=Cc1c[c]ccc1 | 4.290
C-C: [CH]=Cc1cccc(C=O)c1 + [CH2]Br | 4.379
C-H: O=Cc1cccc([C]=CCBr)c1 + [H] | 4.541
C-H: O=Cc1cccc(C=[C]CBr)c1 + [H] | 4.653
C-H: O=Cc1cc[c]c(C=CCBr)c1 + [H] | 4.870
C-H: O=Cc1[c]c(C=CCBr)ccc1 + [H] | 4.900
C-H: O=Cc1c[c]cc(C=CCBr)c1 + [H] | 4.904
C-H: O=Cc1[c]ccc(C=CCBr)c1 + [H] | 4.935
C-C: O=Cc1c[c]ccc1 + [CH]=CCBr | 5.097

### O=Cc1cccc(C=CCC2CC2)c1

C-H: O=Cc1cccc(C=C[CH]C2CC2)c1 + [H] | 3.441
C-C: [CH2]C=Cc1cccc(C=O)c1 + [CH]1CC1 | 3.459
C-H: O=[C]c1cccc(C=CCC2CC2)c1 + [H] | 3.940
C-C: [CH]=Cc1cccc(C=O)c1 + [CH2]C1CC1 | 4.265
C-C: [CH]=O + [c]1cccc(C=CCC2CC2)c1 | 4.296
C-H: O=Cc1cccc([C]=CCC2CC2)c1 + [H] | 4.519
C-H: O=Cc1cccc(C=CC[C]2CC2)c1 + [H] | 4.630
C-H: O=Cc1cccc(C=[C]CC2CC2)c1 + [H] | 4.700
C-H: O=Cc1cccc(C=CCC2[CH]C2)c1 + [H] | 4.725
C-H: O=Cc1cc[c]c(C=CCC2CC2)c1 + [H] | 4.867
C-H: O=Cc1c[c]cc(C=CCC2CC2)c1 + [H] | 4.891
C-H: O=Cc1[c]c(C=CCC2CC2)ccc1 + [H] | 4.930
C-H: O=Cc1[c]ccc(C=CCC2CC2)c1 + [H] | 4.933
C-C: O=Cc1c[c]ccc1 + [CH]=CCC1CC1 | 5.079